A distorted molecule, calculated positions (Å), displacements from the relaxed shape (Å), forces (eV/Å, ±0.009) and work on the way back, half of force times distance (eV). Atoms in the order of the SMILES, hydrogens last

## COOCc1cccs1

{"atoms": ["C", "O", "O", "C", "C", "C", "C", "C", "S", "H", "H", "H", "H", "H", "H", "H", "H"],
 "positions": [[2.195, 1.006, 0.045], [1.075, 1.867, -0.133], [0.359, 1.854, 1.085], [-0.934, 1.432, 0.741], [-0.94, -0.03, 0.277], [-0.984, -0.469, -0.997], [-0.96, -1.889, -1.062], [-0.83, -2.501, 0.149], [-0.877, -1.316, 1.443], [1.845, -0.026, 0.2], [2.814, 1.089, -0.809], [2.807, 1.296, 0.892], [-1.325, 2.047, -0.078], [-1.527, 1.514, 1.627], [-1.044, 0.14, -1.828], [-0.989, -2.467, -1.985], [-0.806, -3.543, 0.441]],
 "displacements": [[-0.017, 0.002, -0.009], [-0.054, -0.027, 0.003], [-0.009, -0.001, -0.016], [-0.007, 0.034, 0.004], [0.013, -0.004, -0.016], [0.01, 0.028, -0.006], [-0.019, 0.026, 0.001], [0.028, -0.008, -0.023], [-0.028, 0.006, 0.024], [-0.016, -0.006, 0.013], [0.017, 0.004, 0.051], [-0.008, -0.013, -0.016], [0.005, 0.012, -0.026], [-0.017, -0.036, -0.02], [0.005, -0.018, 0.019], [-0.026, 0.012, -0.003], [0.004, -0.002, 0.028]],
 "forces": [[-0.835, -0.575, 1.12], [1.08, 0.105, -0.939], [-0.176, 0.218, 0.997], [0.041, -1.487, -1.167], [-0.234, 1.322, 1.217], [-0.047, -1.738, 1.161], [0.365, -0.859, -0.476], [-0.434, 0.609, 0.992], [0.272, -0.191, -1.119], [0.2, 0.273, -0.171], [0.268, 0.11, -1.137], [-0.138, 0.225, 0.301], [-0.023, -0.002, 0.296], [-0.289, 0.382, 0.548], [-0.077, 1.226, -1.461], [0.006, 0.25, 0.194], [0.019, 0.132, -0.355]],
 "work": [[-0.001], [0.032], [0.007], [0.028], [0.014], [0.028], [0.015], [0.02], [0.018], [0.004], [0.026], [0.003], [0.004], [0.01], [0.025], [-0.001], [0.005]]}

Sum of the work: 0.236 eV. Energy above the relaxed shape: 0.236 eV